**Proton affinities, calculated (gas phase, 298.15 K, ±0.5 kcal/mol)**

C#CN1CCC(F)C1

ion formed         atom  proton affinity (kcal/mol)
C#C[NH+]1CCC(F)C1  N     207.7

CC1CCC(S)CC1

ion formed         atom  proton affinity (kcal/mol)
CC1CCC([SH2+])CC1  S     194.7

CC(=O)NC(C)Br

ion formed         atom  proton affinity (kcal/mol)
CC(=[OH+])NC(C)Br  O     207.7

CCC(N)=O

ion formed    atom  proton affinity (kcal/mol)
CCC(N)=[OH+]  O     209.3

CC(CN)CCC(=O)O

ion formed           atom  proton affinity (kcal/mol)
CC(C[NH3+])CCC(=O)O  N     232.7

c1ncc(C2CCC2)s1

ion formed           atom  proton affinity (kcal/mol)
c1[nH+]cc(C2CCC2)s1  N     221.9

COC(=O)C1OCC1F

ion formed          atom  proton affinity (kcal/mol)
COC(=[OH+])C1OCC1F  O     201.5
COC(=O)C1[OH+]CC1F  O     196.5
C[OH+]C(=O)C1OCC1F  O     182.5

CCCC(=O)NCSC

ion formed        atom  proton affinity (kcal/mol)
CCCC(=[OH+])NCSC  O     215.8
CCCC(=O)NC[SH+]C  S     204.3